Isomers (computed, isolated molecules, 298.15 K)

C12H24N2O2 (±0.03 eV):

isomer,enthalpy above the lowest of these (eV)
CC[C@@](CNC(C)=O)(NCO)C1CCCC1,0.000
N[C@@H]1CC[C@@](CCO)(NC2CCCC2)CO1,0.812

C14H23N4O4P (±0.04 eV):

isomer,enthalpy above the lowest of these (eV)
C[P@@](CC(=O)O)c1cnoc1C(=O)N[C@H]1CNCC[C@H](CN)C1,0.000
CO[C@@H](C=O)[P@](C)N1CC[C@@H]1OC[C@@H](C)c1cnnc(NO)c1,4.037

C5H6ClNO3 (±0.009 eV):

isomer,enthalpy above the lowest of these (eV)
C=C(CO/C=C\Cl)[N+](=O)[O-],0.000
C=C(CO/C=C/Cl)[N+](=O)[O-],0.018

C11H18O4 (±0.011 eV):

isomer,enthalpy above the lowest of these (eV)
COC(=O)[C@@]12CCOCC[C@H]1CCOC2,0.000
COC(=O)[C@@]12CCOCC[C@@H]1CCOC2,0.010